Isomers of C11H14N2O3, calculated (gas phase, 298.15 K, ±0.03 eV)

isomer: enthalpy above the lowest of these (eV)
- COC(=O)COC(=N)Cc1ccc(N)cc1: 1.149
- CC(=O)NCOC(=O)NCc1ccccc1: 0.000
- N=C(CCC(=O)O)OCc1ccc(N)cc1: 0.690
- CC(=O)OCOC(=N)Cc1ccc(N)cc1: 0.902